Tautomers, calculated (gas phase, 298.15 K, ±1.9 kJ/mol):

{"tautomer_a": "C=CS(=O)(=O)CCC(=O)OC", "tautomer_b": "C=CS(=O)(=O)CC=C(O)OC", "delta_h_a_to_b_kj_per_mol": 87, "delta_g_a_to_b_kj_per_mol": 87}
{"tautomer_a": "C=CC(NC=Cc1ccc(OC)cc1)B(O)O", "tautomer_b": "C=CC(N=CCc1ccc(OC)cc1)B(O)O", "delta_h_a_to_b_kj_per_mol": 2, "delta_g_a_to_b_kj_per_mol": 2}
{"tautomer_a": "NCCC(=O)CC1CC1", "tautomer_b": "NCCC(O)=CC1CC1", "delta_h_a_to_b_kj_per_mol": 31, "delta_g_a_to_b_kj_per_mol": 33}
{"tautomer_a": "NCCC(=O)CC1CC1", "tautomer_b": "NCC=C(O)CC1CC1", "delta_h_a_to_b_kj_per_mol": 30, "delta_g_a_to_b_kj_per_mol": 33}